Tautomeric equilibria, computed (isolated molecules, 298.15 K, machine-learned potential, ±2 kJ/mol):

tautomer A: tautomer B; ΔH (A to B) (kJ/mol); ΔG (A to B) (kJ/mol)
CCC(=O)CCF: CC=C(O)CCF; 41.9; 45.0
CCC(=O)CCF: CCC(O)=CCF; 44.2; 47.5
CSc1nc(C(C)=O)c[nH]1: C=C(O)C1C=NC(SC)=N1; 121.4; 125.8
CSc1nc(C(C)=O)c[nH]1: CSC1=NC(=C(C)O)C=N1; 44.4; 48.2
CSc1nc(C(C)=O)c[nH]1: C=C(O)c1cnc(SC)[nH]1; 55.8; 58.1
CSc1nc(C(C)=O)c[nH]1: CSC1=NC(C(C)=O)C=N1; 72.5; 74.1
O=S(=O)(Nc1ncsn1)c1c[nH]nn1: O=S(=O)(N=c1ncs[nH]1)c1cn[nH]n1; 38.7; 39.9
O=S(=O)(Nc1ncsn1)c1c[nH]nn1: O=S(=O)(N=c1ncs[nH]1)c1cnn[nH]1; 51.6; 52.2
O=S(=O)(Nc1ncsn1)c1c[nH]nn1: O=S(=O)(Nc1ncsn1)c1cnn[nH]1; -1.2; -1.4
O=S(=O)(Nc1ncsn1)c1c[nH]nn1: O=S(=O)(N=c1ncs[nH]1)c1c[nH]nn1; 45.2; 46.3
CC(C)c1cnc(C(N)=O)nc1: CC(C)=c1cnc(=C(N)O)nc1; 109.8; 108.4
CC(C)c1cnc(C(N)=O)nc1: CC(C)c1cnc(C(=N)O)nc1; 43.9; 47.2
CC(=O)Nc1ncccc1C(=O)O: C=C(O)Nc1ncccc1C(=O)O; 65.3; 67.5
CC(=O)Nc1ncccc1C(=O)O: C=C(O)N=C1N=CC=CC1C(=O)O; 199.2; 201.3
CC(=O)Nc1ncccc1C(=O)O: CC(=O)N=C1N=CC=CC1C(=O)O; 150.1; 147.0
CC(=O)Nc1ncccc1C(=O)O: C=C(O)N=c1[nH]cccc1C(=O)O; 115.8; 118.0
CC(=O)OC1CC(S)C(=O)O1: C=C(O)OC1CC(S)C(=O)O1; 103.9; 106.9
CC(=O)OC1CC(S)C(=O)O1: CC(=O)OC1C=C(S)C(O)O1; 79.8; 83.2
CC(=O)OC1CC(S)C(=O)O1: CC(=O)OC1CC(=S)C(O)O1; 92.1; 97.1
CC(=O)OC1CC(S)C(=O)O1: CC(=O)OC1CC(S)=C(O)O1; 80.5; 81.0
NC(=O)N1CCOC(C=O)C1: N=C(O)N1CCOC(=CO)C1; 90.4; 91.9
NC(=O)N1CCOC(C=O)C1: NC(=O)N1CCOC(=CO)C1; 23.8; 26.0
NC(=O)N1CCOC(C=O)C1: N=C(O)N1CCOC(C=O)C1; 62.6; 62.9